## Computed proton affinities (gas phase, 298.15 K, ±1.9 kJ/mol)

### CCc1nc(Cl)cs1

ion formed,atom,proton affinity (kJ/mol)
CCc1[nH+]c(Cl)cs1,N,903.2

### O=C(S)CC1CCC1

ion formed,atom,proton affinity (kJ/mol)
[OH+]=C(S)CC1CCC1,O,828.6

### Nc1n[nH]cc1Cl

ion formed,atom,proton affinity (kJ/mol)
Nc1[nH+][nH]cc1Cl,N,901.5
[NH3+]c1n[nH]cc1Cl,N,864.3